## Enthalpies of isomers, calculated (isolated molecules, 298.15 K, machine-learned potential, ±0.4 kcal/mol)

### C19H21F3OS

isomer: enthalpy above the lowest of these (kcal/mol)
- CC(C)[C@@H]1C[C@@]2(C#Cc3ccccc3)CSC[C@@H](OC(F)(F)F)[C@@H]12: 0.0
- CC(C)[C@@H]1C[C@@]2(C#Cc3ccccc3)CSC[C@H](OC(F)(F)F)[C@@H]12: 0.3
- CC(C)[C@@H]1C[C@@]2(C#Cc3ccccc3)CSC[C@@H](OC(F)(F)F)[C@H]12: 8.0
- CC(C)[C@@H]1C[C@@]2(C#Cc3ccccc3)CSC[C@H](OC(F)(F)F)[C@H]12: 10.8

### C9H16O2

- CO[C@@H]1CCC[C@@H](C(C)=O)C1: 0.0
- CCC[C@@H](OC(C)=O)C1CC1: 3.6
- C1CCO[C@@H]2CCO[C@@H]2CC1: 13.4